**Reaction energies, calculated (gas phase, 298.15 K, machine-learned potential, ±1 kcal/mol)**

reaction: ΔH (kcal/mol); ΔG (kcal/mol)
CC(C)C(O)C(=O)OCCc1ccccc1 ⇌ CC(C)=CC(=O)OCCc1ccccc1 + water (O): 8.9; -3.5
CC(C)C(O)C(=O)OCCc1ccccc1 + chlorine (ClCl) ⇌ CC(C)(Cl)C(O)C(=O)OCCc1ccccc1 + hydrogen chloride (Cl): -30.9; -29.5
CC(C)C(O)C(=O)OCCc1ccccc1 + chlorine (ClCl) ⇌ CC(C)C(O)C(=O)OCCc1ccc(Cl)cc1 + hydrogen chloride (Cl): -28.1; -27.6
CC(C)C(O)C(=O)OCCc1ccccc1 + methane (C) ⇌ CCOC(=O)C(O)C(C)C + toluene (Cc1ccccc1): 3.8; -0.3
CC(Nc1ccccc1)C1OCCc2ccccc21 + chlorine (ClCl) ⇌ CC(Nc1ccccc1)C1(Cl)OCCc2ccccc21 + hydrogen chloride (Cl): -33.8; -32.9
CC(Nc1ccccc1)C1OCCc2ccccc21 + nitric acid (O[N+](=O)[O-]) ⇌ CC(Nc1ccccc1)C1OCCc2c1cccc2[N+](=O)[O-] + water (O): -28.1; -26.2
CC(Nc1ccccc1)C1OCCc2ccccc21 + chlorine (ClCl) ⇌ CC(Nc1ccccc1)C1OCC(Cl)c2ccccc21 + hydrogen chloride (Cl): -29.5; -28.6
CC(Nc1ccccc1)C1OCCc2ccccc21 + methane (C) ⇌ ethane (CC) + c1ccc(NCC2OCCc3ccccc32)cc1: 5.3; 4.0